# Tautomers (computed, isolated molecules, 298.15 K, from a machine-learned potential, ±3 kJ/mol)

tautomer A,tautomer B,ΔH (A to B) (kJ/mol),ΔG (A to B) (kJ/mol),B at equilibrium (%)
O=S(=O)(NC=[N+]([O-])O)c1cccc(Br)c1,O=[N+]([O-])CNS(=O)(=O)c1cccc(Br)c1,-49.6,-48.4,>99